Bond lengths and angles, computed (isolated molecules, atoms numbered as in the SMILES, hydrogens last)

NC(=O)c1ccc(/C=C/[C@H]2SCC[C@H]3c4cn[nH]c4CC[C@@H]23)nc1:

bond: length (Å)
N1-C2: 1.365
C2=O3: 1.216
C2-C4: 1.493
C4:C5: 1.392
C5:C6: 1.383
C6:C7: 1.399
C7-C8: 1.467
C8=C9: 1.336
C9-C10: 1.495
C10-S11: 1.813
S11-C12: 1.806
C12-C13: 1.519
C13-C14: 1.534
C14-C15: 1.497
C15:C16: 1.412
C16:N17: 1.329
N17:N18: 1.348
N18:C19: 1.353
C19-C20: 1.490
C20-C21: 1.532
C21-C22: 1.532
C7:N23: 1.342
N23:C24: 1.329
C24:C4: 1.395
C22-C10: 1.538
C22-C14: 1.542
C19:C15: 1.377

angle: value (degrees)
N1-C2-O3: 122.1
N1-C2-C4: 116.4
O3-C2-C4: 121.5
C2-C4-C5: 118.4
C2-C4-C24: 123.9
C5-C4-C24: 117.7
C4-C5-C6: 118.8
C5-C6-C7: 119.4
C6-C7-C8: 119.7
C6-C7-N23: 122.0
C8-C7-N23: 118.3
C7-C8-C9: 123.3
C8-C9-C10: 126.7
C9-C10-S11: 112.2

NC(=O)c1ccc(/C=C\[C@H]2SCC[C@H]3c4cn[nH]c4CC[C@H]23)nc1:

bond: length (Å)
N1-C2: 1.364
C2=O3: 1.216
C2-C4: 1.494
C4:C5: 1.392
C5:C6: 1.384
C6:C7: 1.398
C7-C8: 1.475
C8=C9: 1.339
C9-C10: 1.506
C10-S11: 1.826
S11-C12: 1.807
C12-C13: 1.519
C13-C14: 1.528
C14-C15: 1.499
C15:C16: 1.413
C16:N17: 1.329
N17:N18: 1.348
N18:C19: 1.352
C19-C20: 1.489
C20-C21: 1.531
C21-C22: 1.534
C7:N23: 1.342
N23:C24: 1.333
C24:C4: 1.393
C22-C10: 1.531
C22-C14: 1.541
C19:C15: 1.376

angle: value (degrees)
N1-C2-O3: 122.2
N1-C2-C4: 116.3
O3-C2-C4: 121.5
C2-C4-C5: 118.4
C2-C4-C24: 123.7
C5-C4-C24: 117.8
C4-C5-C6: 119.0
C5-C6-C7: 119.0
C6-C7-C8: 122.6
C6-C7-N23: 122.4
C8-C7-N23: 115.0
C7-C8-C9: 129.0
C8-C9-C10: 130.6
C9-C10-S11: 106.1

CC(=O)O[C@H]1C(=O)N[C@H]1c1cccs1:

bond: length (Å)
C1-C2: 1.495
C2=O3: 1.203
C2-O4: 1.356
O4-C5: 1.406
C5-C6: 1.540
C6=O7: 1.198
C6-N8: 1.371
N8-C9: 1.464
C9-C10: 1.490
C10:C11: 1.368
C11:C12: 1.421
C12:C13: 1.366
C13:S14: 1.711
C9-C5: 1.565
S14:C10: 1.720

angle: value (degrees)
C1-C2-O3: 126.5
C1-C2-O4: 110.7
O3-C2-O4: 122.7
C2-O4-C5: 114.0
O4-C5-C6: 113.6
O4-C5-C9: 116.6
C6-C5-C9: 86.1
C5-C6-O7: 136.0
C5-C6-N8: 90.6
O7-C6-N8: 133.4
C6-N8-C9: 96.7
N8-C9-C10: 115.2
N8-C9-C5: 86.3
C10-C9-C5: 116.3

CC(=O)OC[C@H](CF)N=O:

bond: length (Å)
C1-C2: 1.498
C2=O3: 1.204
C2-O4: 1.349
O4-C5: 1.435
C5-C6: 1.517
C6-C7: 1.511
C7-F8: 1.386
C6-N9: 1.494
N9=O10: 1.206

angle: value (degrees)
C1-C2-O3: 125.8
C1-C2-O4: 110.9
O3-C2-O4: 123.3
C2-O4-C5: 115.4
O4-C5-C6: 110.4
C5-C6-C7: 113.8
C5-C6-N9: 113.3
C7-C6-N9: 106.6
C6-C7-F8: 109.3
C6-N9-O10: 114.0

CO[C@@]12CC[C@@]1(S(C)(=O)=O)CC2:

bond: length (Å)
C1-O2: 1.410
O2-C3: 1.451
C3-C4: 1.558
C4-C5: 1.586
C5-C6: 1.583
C6-S7: 1.818
S7-C8: 1.771
S7=O9: 1.437
S7=O10: 1.437
C6-C11: 1.583
C11-C12: 1.586
C6-C3: 1.508
C12-C3: 1.558

angle: value (degrees)
C1-O2-C3: 110.3
O2-C3-C4: 102.7
O2-C3-C6: 105.8
O2-C3-C12: 102.7
C4-C3-C6: 89.4
C4-C3-C12: 153.8
C6-C3-C12: 89.4
C3-C4-C5: 84.5
C4-C5-C6: 85.8
C5-C6-S7: 105.1
C5-C6-C11: 148.8
C5-C6-C3: 86.2
S7-C6-C11: 105.1
S7-C6-C3: 118.5

CC(C)c1ncco1:

bond: length (Å)
C1-C2: 1.528
C2-C3: 1.528
C2-C4: 1.489
C4:N5: 1.293
N5:C6: 1.392
C6:C7: 1.347
C7:O8: 1.368
O8:C4: 1.359

angle: value (degrees)
C1-C2-C3: 111.1
C1-C2-C4: 110.8
C3-C2-C4: 110.8
C2-C4-N5: 128.5
C2-C4-O8: 117.5
N5-C4-O8: 114.0
C4-N5-C6: 104.5
N5-C6-C7: 109.0
C6-C7-O8: 108.0
C7-O8-C4: 104.5